Electron affinities of radicals (calculated, isolated molecules, 298.15 K, machine-learned potential, ±0.018 eV)

| radical | anion | electron affinity (eV) |
| --- | --- | --- |
| C#CCCC[NH] | C#CCCC[NH-] | 0.929 |
| [C]#CCCCN | [C-]#CCCCN | 3.031 |